**Computed acidities (gas phase, 298.15 K, ±2 kJ/mol)**

O=C1CC(F)CCN1O:

ion formed,atom,deprotonation enthalpy (kJ/mol)
O=C1[CH-]C(F)CCN1O,C,1482
O=C1CC(F)CCN1[O-],O,1495

O=CCCc1ccncc1:

ion formed,atom,deprotonation enthalpy (kJ/mol)
O=C[CH-]Cc1ccncc1,C,1479

O=C(O)c1ccc(-c2ccccc2)[nH]1:

ion formed,atom,deprotonation enthalpy (kJ/mol)
O=C(O)c1ccc(-c2ccccc2)[n-]1,N,1392
O=C([O-])c1ccc(-c2ccccc2)[nH]1,O,1409

CN(C)C1CC(Br)CCC1=O:

ion formed,atom,deprotonation enthalpy (kJ/mol)
CN(C)[C-]1CC(Br)CCC1=O,C,1485
CN(C)C1CC(Br)C[CH-]C1=O,C,1488

O=C(C=CCCl)C[N+](=O)[O-]:

ion formed,atom,deprotonation enthalpy (kJ/mol)
O=C(C=CCCl)[CH-][N+](=O)[O-],C,1364

CC(=O)OC1CC(=O)N(C=O)C1:

ion formed,atom,deprotonation enthalpy (kJ/mol)
CC(=O)OC1[CH-]C(=O)N(C=O)C1,C,1445
[CH2-]C(=O)OC1CC(=O)N(C=O)C1,C,1504